Calculated proton affinities (isolated molecules, 298.15 K, from a machine-learned potential, ±0.5 kcal/mol):

Cc1c[nH]c(C#N)n1:

ion formed: atom; proton affinity (kcal/mol)
Cc1c[nH]c(C#N)[nH+]1: N; 214.4
Cc1c[nH]c(C#[NH+])n1: N; 190.5

CC(=O)CC(F)(F)F:

CC(=[OH+])CC(F)(F)F: O; 186.9

COC(=O)c1ccon1:

COC(=O)c1cco[nH+]1: N; 202.8
COC(=[OH+])c1ccon1: O; 198.1
C[OH+]C(=O)c1ccon1: O; 180.1

c1ccc2nscc2c1:

c1ccc2[nH+]scc2c1: N; 217.3

C=CC(CO)COC:

C=CC(CO)C[OH+]C: O; 209.8

CC(=O)OCC(=O)Br:

CC(=[OH+])OCC(=O)Br: O; 190.1
CC(=O)[OH+]CC(=O)Br: O; 174.7

CSCC=CNC(C)=O:

CSCC=CNC(C)=[OH+]: O; 216.5
C[SH+]CC=CNC(C)=O: S; 203.8